# Calculated enthalpies of isomers (isolated molecules, 298.15 K)

## C16H25N5O2S (±0.04 eV)

isomer,enthalpy above the lowest of these (eV)
O/N=C/[C@@H](S[C@@H]1CCCO1)[C@@H]1[C@H]2CCC[C@@H](CNc3cn[nH]n3)[C@H]21,2.697
COc1nnc(C(C)(C)C)c([C@@H](c2nncs2)[C@@H](C)O)c1N(C)C,1.475
Cc1c(S(=O)(=O)N[C@@]2(C#N)CC[C@H]3CCCC[C@@H]32)nnn1C(C)C,0.000

## C12H12N2O2S (±0.012 eV)

isomer,enthalpy above the lowest of these (eV)
C[C@@H](c1csc2ccncc12)[C@@H]1O[C@@H]1/C=N/O,0.040
C[C@@H](c1csc2ccncc12)[C@@H]1O[C@H]1/C=N\O,0.008
C[C@@H](c1csc2ccncc12)[C@H]1O[C@@H]1/C=N/O,0.002
C[C@@H](c1csc2ccncc12)[C@@H]1O[C@H]1/C=N/O,0.000

## C9H16 (±0.018 eV)

isomer,enthalpy above the lowest of these (eV)
C=CC[C@@H](C)CC1CC1,0.435
CCCC#CCC(C)C,0.403
CCC#CCC(C)(C)C,0.294
CC(C)(C)/C=C/C1CC1,0.262
CC(C)/C=C/C1CCC1,0.235
C=CC/C=C/C(C)(C)C,0.000

## C6H10O (±0.007 eV)

isomer,enthalpy above the lowest of these (eV)
C[C@@H]1CC[C@@H]1C=O,0.035
C[C@@H]1CC[C@H]1C=O,0.000

## C9H13ClO2 (±0.01 eV)

isomer,enthalpy above the lowest of these (eV)
C=C[C@@H](CC(=O)O)C[C@@H](Cl)C=C,0.049
C=C[C@@H](CC(=O)O)C[C@H](Cl)C=C,0.000

## C6H9NO4 (±0.009 eV)

isomer,enthalpy above the lowest of these (eV)
COC/C=N/C(=O)CC(=O)O,0.077
COC/C=N\C(=O)CC(=O)O,0.000

## C3H5OP (±0.007 eV)

isomer,enthalpy above the lowest of these (eV)
O=C/C=C\P,0.040
O=C/C=C/P,0.000

## C2H4F2 (±0.009 eV)

isomer,enthalpy above the lowest of these (eV)
FCCF,0.571
CC(F)F,0.000